## Proton affinities of CC(=O)Cc1cccs1 (2-(2-oxopropyl)thiophene), computed (isolated molecules, 298.15 K, from a machine-learned potential, ±0.02 eV)

ion formed: atom, proton affinity (eV)
CC(=[OH+])Cc1cccs1: O, 8.805